**Calculated heats of reaction (gas phase, 298.15 K, from a machine-learned potential, ±3 kJ/mol)**

{"reaction": "O=CC(O)CC(=O)CCCl + CN → CN=C(CCCl)CC(O)C=O + O", "heat_of_reaction_kj_per_mol": 0}
{"reaction": "O=CC(O)CC(=O)CCCl + CO → COC(O)C(O)CC(=O)CCCl", "heat_of_reaction_kj_per_mol": -54}
{"reaction": "O=CC(O)CC(=O)CCCl → O=CC=CC(=O)CCCl + O", "heat_of_reaction_kj_per_mol": 45}
{"reaction": "O=CC(O)CC(=O)CCCl + OO → O=C(CCCl)CC(O)C(=O)O + O", "heat_of_reaction_kj_per_mol": -366}
{"reaction": "CC(=O)NCC#CS(C)(=O)=O + ClCl → CC(=O)NC(Cl)C#CS(C)(=O)=O + Cl", "heat_of_reaction_kj_per_mol": -111}
{"reaction": "CC(=O)NCC#CS(C)(=O)=O + ClCl → CC(=O)NCC#CS(=O)(=O)CCl + Cl", "heat_of_reaction_kj_per_mol": -92}
{"reaction": "CC(=O)NCC#CS(C)(=O)=O + [H][H] → CC(=O)NCC=CS(C)(=O)=O", "heat_of_reaction_kj_per_mol": -210}
{"reaction": "CC(=O)NCC#CS(C)(=O)=O + C → CC + CS(=O)(=O)C#CCNC=O", "heat_of_reaction_kj_per_mol": 39}